Electron affinities of radicals (computed, gas phase, 298.15 K, from a machine-learned potential, ±1.8 kJ/mol):

radical	anion	electron affinity (kJ/mol)
CP(C)C1C[N]1	CP(C)C1C[N-]1	119